Heats of reaction, computed (gas phase, 298.15 K, ±0.03 eV)

reaction,reaction enthalpy (eV),ΔG (eV)
COC(=O)CSCS(C)(=O)=O + chlorine (ClCl) = CS(=O)(=O)CSCC(=O)OCCl + hydrogen chloride (Cl),-1.220,-1.182
COC(=O)CSCSC + hydrogen peroxide (OO) = COC(=O)CSCS(C)=O + water (O),-2.237,-2.157
COCCSCOC(C)=O + chlorine (ClCl) = COCC(Cl)SCOC(C)=O + hydrogen chloride (Cl),-1.231,-1.189
COCCSCc1ccco1 + chlorine (ClCl) = COCCSCc1ccc(Cl)o1 + hydrogen chloride (Cl),-1.115,-1.081